# Calculated effects of one substituent (gas phase, 298.15 K, ±2 kJ/mol)

## Bond dissociation enthalpy

| substituent | molecule | product | bond dissociation enthalpy (kJ/mol) |
| --- | --- | --- | --- |
| H | CCc1ccccc1 | CCc1[c]cccc1 + [H] | 470.5 |
| acetyl | CCc1cccc(C(C)=O)c1 | CCc1[c]ccc(C(C)=O)c1 + [H] | 471.3 |
| formyl | CCc1cccc(C=O)c1 | CCc1[c]ccc(C=O)c1 + [H] | 471.4 |
| tert-butyl | CCc1cccc(C(C)(C)C)c1 | CCc1[c]ccc(C(C)(C)C)c1 + [H] | 471.9 |
| bromo | CCc1cccc(Br)c1 | CCc1[c]ccc(Br)c1 + [H] | 473.6 |
| acetamido | CCc1cccc(NC(C)=O)c1 | CCc1[c]ccc(NC(C)=O)c1 + [H] | 474.1 |
| fluoro | CCc1cccc(F)c1 | CCc1[c]ccc(F)c1 + [H] | 475.0 |
| dimethylamino | CCc1cccc(N(C)C)c1 | CCc1[c]ccc(N(C)C)c1 + [H] | 475.3 |

## Deprotonation enthalpy

| substituent | molecule | product | deprotonation enthalpy (kJ/mol) |
| --- | --- | --- | --- |
| acetamido | C#CCOC(=O)C(O)NC(C)=O | C#CCOC(=O)C([O-])NC(C)=O | 1474.7 |
| methoxy | C#CCOC(=O)C(O)OC | C#CCOC(=O)C([O-])OC | 1481.0 |
| acetyl | C#CCOC(=O)C(O)C(C)=O | C#CCOC(=O)C([O-])C(C)=O | 1491.5 |
| hydroxymethyl | C#CCOC(=O)C(O)CO | C#CCOC(=O)C([O-])CO | 1492.5 |
| ethynyl | C#CCOC(=O)C(O)C#C | C#CCOC(=O)C([O-])C#C | 1497.3 |
| amino | C#CCOC(=O)C(N)O | C#CCOC(=O)C(N)[O-] | 1506.5 |
| vinyl | C#CCOC(=O)C(O)C=C | C#CCOC(=O)C([O-])C=C | 1510.6 |
| cyclopropyl | C#CCOC(=O)C(O)C1CC1 | C#CCOC(=O)C([O-])C1CC1 | 1526.4 |

| substituent | molecule | product | deprotonation enthalpy (kJ/mol) |
| --- | --- | --- | --- |
| methylsulfonyl | CSc1ccc(S(C)(=O)=O)[nH]1 | CSc1ccc(S(C)(=O)=O)[n-]1 | 1391.5 |
| carboxy | CSc1ccc(C(=O)O)[nH]1 | CSc1ccc(C(=O)O)[n-]1 | 1404.0 |
| fluoro | CSc1ccc(F)[nH]1 | CSc1ccc(F)[n-]1 | 1430.5 |
| acetoxy | CSc1ccc(OC(C)=O)[nH]1 | CSc1ccc(OC(C)=O)[n-]1 | 1432.8 |
| dimethylamino | CSc1ccc(N(C)C)[nH]1 | CSc1ccc(N(C)C)[n-]1 | 1459.0 |
| tert-butyl | CSc1ccc(C(C)(C)C)[nH]1 | CSc1ccc(C(C)(C)C)[n-]1 | 1460.7 |
| methoxy | COc1ccc(SC)[nH]1 | COc1ccc(SC)[n-]1 | 1461.2 |
| amino | CSc1ccc(N)[nH]1 | CSc1ccc(N)[n-]1 | 1464.1 |